Tautomeric equilibria (computed, isolated molecules, 298.15 K, ±1.6 kJ/mol):

tautomer A: tautomer B | ΔH (A to B) (kJ/mol) | ΔG (A to B) (kJ/mol)
COC=CCOC(C)=O: C=C(O)OCC=COC | 117.6 | 116.6
COC=CC[N+](=O)[O-]: COC=CC=[N+]([O-])O | 27.1 | 27.8
COCC=CCC=O: COCC=CC=CO | 15.4 | 16.8
COCC=CC[N+](=O)[O-]: COCC=CC=[N+]([O-])O | 31.3 | 32.5